Vibrations, computed (isolated molecules, harmonic)

**N#CCC(=O)OC(=O)Cc1ccc(C#N)cc1, C12H8N2O3**

Frequencies (harmonic, cm-1): 22, 29, 40, 62, 74, 89, 126, 148, 159, 204, 247, 282, 325, 348, 389, 407, 437, 466, 506, 525, 543, 554, 562, 656, 672, 705, 716, 766, 811, 838, 859, 890, 927, 941, 969, 978, 987, 997, 1042, 1123, 1131, 1181, 1202, 1210, 1221, 1243, 1251, 1320, 1324, 1350, 1380, 1447, 1447, 1457, 1553, 1617, 1665, 1830, 1862, 2281, 2305, 3060, 3090, 3106, 3148, 3182, 3185, 3212, 3212
Zero-point energy: 466 kJ/mol
Entropy at 298.15 K (vibrations below 60 cm^-1 counted as 60): 529.9 J/(mol K)
Rotational constants (GHz): 1.307, 0.213, 0.196

**Cc1ccc([C@@H]2CC[C@@H]2[N+](=O)[O-])cc1, C11H13NO2**

Frequencies (harmonic, cm-1): 22, 28, 51, 70, 96, 143, 199, 248, 299, 315, 352, 398, 413, 468, 508, 547, 614, 650, 670, 722, 736, 767, 810, 835, 849, 868, 900, 926, 957, 962, 983, 1001, 1009, 1037, 1045, 1065, 1083, 1117, 1140, 1206, 1209, 1230, 1242, 1249, 1264, 1275, 1288, 1322, 1339, 1345, 1377, 1407, 1418, 1446, 1470, 1497, 1498, 1502, 1558, 1606, 1622, 1667, 3040, 3069, 3086, 3094, 3107, 3128, 3149, 3156, 3162, 3164, 3175, 3182, 3203
Zero-point energy: 584 kJ/mol
Entropy at 298.15 K (vibrations below 60 cm^-1 counted as 60): 472.4 J/(mol K)
Rotational constants (GHz): 1.416, 0.443, 0.415

**Cc1ccc([C@@H]2CC[C@H]2[N+](=O)[O-])cc1, C11H13NO2**

Frequencies (harmonic, cm-1): 24, 29, 34, 53, 98, 150, 177, 238, 283, 320, 360, 372, 414, 454, 520, 537, 591, 650, 694, 723, 734, 780, 815, 832, 846, 852, 924, 938, 959, 966, 984, 1007, 1016, 1038, 1041, 1065, 1106, 1124, 1140, 1205, 1219, 1237, 1242, 1253, 1256, 1266, 1274, 1317, 1335, 1344, 1398, 1405, 1418, 1449, 1489, 1497, 1502, 1509, 1558, 1606, 1623, 1667, 3040, 3079, 3087, 3090, 3107, 3129, 3140, 3144, 3160, 3163, 3169, 3181, 3186
Zero-point energy: 584 kJ/mol
Entropy at 298.15 K (vibrations below 60 cm^-1 counted as 60): 476.6 J/(mol K)
Rotational constants (GHz): 1.399, 0.369, 0.340

**COCS(=O)(=O)NC[N+](=O)[O-], C3H8N2O5S**

Frequencies (harmonic, cm-1): 53, 66, 93, 104, 128, 173, 203, 238, 251, 324, 364, 387, 454, 479, 527, 545, 579, 605, 698, 772, 849, 904, 941, 987, 1067, 1154, 1186, 1189, 1197, 1234, 1259, 1300, 1344, 1363, 1407, 1412, 1457, 1469, 1485, 1490, 1502, 1524, 1634, 3032, 3039, 3103, 3117, 3130, 3164, 3192, 3590
Zero-point energy: 369 kJ/mol
Entropy at 298.15 K (vibrations below 60 cm^-1 counted as 60): 448.6 J/(mol K)
Rotational constants (GHz): 1.397, 0.843, 0.671

**COC(=O)c1nc(F)cs1, C5H4FNO2S**

Frequencies (harmonic, cm-1): 57, 109, 122, 154, 213, 287, 302, 335, 402, 496, 525, 569, 676, 742, 750, 778, 827, 893, 972, 1014, 1136, 1186, 1188, 1225, 1350, 1376, 1473, 1498, 1502, 1508, 1572, 1772, 3070, 3154, 3190, 3276
Zero-point energy: 237 kJ/mol
Entropy at 298.15 K (vibrations below 60 cm^-1 counted as 60): 399.5 J/(mol K)
Rotational constants (GHz): 2.363, 0.752, 0.573

**N#Cc1ccc(CC=S)cc1, C9H7NS**

Frequencies (harmonic, cm-1): 23, 38, 84, 145, 177, 277, 306, 372, 407, 438, 483, 548, 563, 655, 690, 740, 792, 841, 847, 856, 931, 975, 992, 1008, 1041, 1126, 1156, 1179, 1199, 1217, 1228, 1294, 1318, 1347, 1397, 1444, 1478, 1546, 1613, 1659, 2282, 3043, 3090, 3118, 3184, 3185, 3210, 3211
Zero-point energy: 351 kJ/mol
Entropy at 298.15 K (vibrations below 60 cm^-1 counted as 60): 418.4 J/(mol K)
Rotational constants (GHz): 3.091, 0.400, 0.373